**Isomers of C15H13FOS (computed, gas phase, 298.15 K, from a machine-learned potential, ±1.2 kJ/mol)**

| isomer | ΔH relative to the lowest isomer listed (kJ/mol) |
| --- | --- |
| C=C[C@H](S/C=C/c1ccc(F)cc1)c1ccco1 | 0 |
| C=C[C@H](S/C=C\c1ccc(F)cc1)c1ccco1 | 2 |